Enthalpies of isomers, computed (isolated molecules, 298.15 K)

**C11H15F2N5O2 (±0.9 kcal/mol)**

isomer	relative enthalpy (kcal/mol)
CN(C#N)[C@H](c1nnno1)[C@@H]1CCCCO[C@@H]1C(F)F	9.8
O=C(N/C=N/C1CCCCCC1)C(F)(F)c1nnon1	0.0

**C11H16N2 (±0.2 kcal/mol)**

isomer	relative enthalpy (kcal/mol)
C/N=C(\CN(C)C)c1ccccc1	0.1
C/N=C(/CN(C)C)c1ccccc1	0.0

**C10H8N2O2S (±0.2 kcal/mol)**

isomer	relative enthalpy (kcal/mol)
N#Cc1ccc(/C=N\OC(=O)CS)cc1	2.5
N#Cc1ccc(/C=N/OC(=O)CS)cc1	0.0